Computed electron affinities of radicals (isolated molecules, 298.15 K, from a machine-learned potential, ±2 kJ/mol):

radical	anion	electron affinity (kJ/mol)
Cc1ccc(C(=O)[CH]c2ccc(F)cc2)cc1	Cc1ccc(C(=O)[CH-]c2ccc(F)cc2)cc1	223
[NH]C(=O)c1cncs1	[NH-]C(=O)c1cncs1	324
CC(C)(C)c1ccc(O[O])cc1	CC(C)(C)c1ccc(O[O-])cc1	189